## Bond strengths, calculated (isolated molecules, 298.15 K, ±0.5 kcal/mol)

### C#CC1CC(C(=O)O)CCC1C

bond: radicals formed; bond dissociation enthalpy (kcal/mol)
C-C: [C]#C + CC1[CH]CC(C(=O)O)CC1; 124.6
C-C: C#CC1C[CH]CCC1C + O=[C]O; 91.9
C-O: C#CC1CC([C]=O)CCC1C + [OH]; 109.2
C-C: C#CC1[CH]CCC(C(=O)O)C1 + [CH3]; 90.8
C-H: [C]#CC1CC(C(=O)O)CCC1C + [H]; 133.4
C-H: C#C[C]1CC(C(=O)O)CCC1C + [H]; 87.7
C-H: C#CC1[CH]C(C(=O)O)CCC1C + [H]; 101.0
C-H: C#CC1C[C](C(=O)O)CCC1C + [H]; 91.1
O-H: C#CC1CC(C([O])=O)CCC1C + [H]; 109.4
C-H: C#CC1CC(C(=O)O)[CH]CC1C + [H]; 99.6
C-H: C#CC1CC(C(=O)O)C[CH]C1C + [H]; 99.7
C-H: C#CC1CC(C(=O)O)CC[C]1C + [H]; 98.1
C-H: C#CC1CC(C(=O)O)CCC1[CH2] + [H]; 102.4

### C#CC1CC(C(C)C)CCC1Cc1ccccc1

C-C: [C]#C + CC(C)C1C[CH]C(Cc2ccccc2)CC1; 125.3
C-C: C#CC1C[CH]CCC1Cc1ccccc1 + C[CH]C; 85.9
C-C: C#CC1CC([CH]C)CCC1Cc1ccccc1 + [CH3]; 86.8
C-C: C#CC1[CH]CCC(C(C)C)C1 + [CH2]c1ccccc1; 79.2
C-C: C#CC1CC(C(C)C)CCC1[CH2] + [c]1ccccc1; 104.0
C-H: [C]#CC1CC(C(C)C)CCC1Cc1ccccc1 + [H]; 132.5
C-H: C#C[C]1CC(C(C)C)CCC1Cc1ccccc1 + [H]; 88.3
C-H: C#CC1[CH]C(C(C)C)CCC1Cc1ccccc1 + [H]; 99.7
C-H: C#CC1C[C](C(C)C)CCC1Cc1ccccc1 + [H]; 97.0
C-H: C#CC1CC([C](C)C)CCC1Cc1ccccc1 + [H]; 96.3
C-H: C#CC1CC(C([CH2])C)CCC1Cc1ccccc1 + [H]; 101.1
C-H: C#CC1CC(C(C)C)[CH]CC1Cc1ccccc1 + [H]; 98.5
C-H: C#CC1CC(C(C)C)C[CH]C1Cc1ccccc1 + [H]; 99.5
C-H: C#CC1CC(C(C)C)CC[C]1Cc1ccccc1 + [H]; 98.6
C-H: C#CC1CC(C(C)C)CCC1[CH]c1ccccc1 + [H]; 89.2
C-H: C#CC1CC(C(C)C)CCC1Cc1[c]cccc1 + [H]; 112.2
C-H: C#CC1CC(C(C)C)CCC1Cc1c[c]ccc1 + [H]; 112.4
C-H: C#CC1CC(C(C)C)CCC1Cc1cc[c]cc1 + [H]; 112.7

### C#CC1CC(N)CCC1[N+](=O)[O-]

C-C: [C]#C + NC1C[CH]C([N+](=O)[O-])CC1; 123.5
C-N: C#CC1C[CH]CCC1[N+](=O)[O-] + [NH2]; 86.8
C-H: [C]#CC1CC(N)CCC1[N+](=O)[O-] + [H]; 133.5
C-H: C#C[C]1CC(N)CCC1[N+](=O)[O-] + [H]; 88.1
C-H: C#CC1[CH]C(N)CCC1[N+](=O)[O-] + [H]; 101.0
C-H: C#CC1C[C](N)CCC1[N+](=O)[O-] + [H]; 91.1
N-H: C#CC1CC([NH])CCC1[N+](=O)[O-] + [H]; 101.3
C-H: C#CC1CC(N)[CH]CC1[N+](=O)[O-] + [H]; 100.6
C-H: C#CC1CC(N)C[CH]C1[N+](=O)[O-] + [H]; 100.3
C-H: C#CC1CC(N)CC[C]1[N+](=O)[O-] + [H]; 96.1
C-N: C#CC1[CH]CCC(N)C1 + O=[N+][O-]; 63.0

### C#CC1CC(S)CCC1C(N)=O

C-C: [C]#C + NC(=O)C1[CH]CC(S)CC1; 124.5
C-S: C#CC1C[CH]CCC1C(N)=O + [SH]; 74.8
C-C: C#CC1[CH]CCC(S)C1 + N[C]=O; 87.8
C-N: C#CC1CC(S)CCC1[C]=O + [NH2]; 100.0
C-H: [C]#CC1CC(S)CCC1C(N)=O + [H]; 133.0
C-H: C#C[C]1CC(S)CCC1C(N)=O + [H]; 86.3
C-H: C#CC1[CH]C(S)CCC1C(N)=O + [H]; 99.6
C-H: C#CC1C[C](S)CCC1C(N)=O + [H]; 94.0
S-H: C#CC1CC([S])CCC1C(N)=O + [H]; 87.8
C-H: C#CC1CC(S)[CH]CC1C(N)=O + [H]; 99.5
C-H: C#CC1CC(S)C[CH]C1C(N)=O + [H]; 99.1
C-H: C#CC1CC(S)CC[C]1C(N)=O + [H]; 94.0
N-H: C#CC1CC(S)CCC1C([NH])=O + [H]; 112.4